## Calculated conformers of CC(C)(C)c1ccc(CO)nc1 (isolated molecules, atoms numbered as in the SMILES, hydrogens last, ±0.1 kcal/mol)

{"conformer": "1", "shape": "C1-C2-C5-C6 179°; C7-C8-C9-O10 177°; C8-C9-O10-H26 3°; hydrogen bond O10-H···N11 1.97 Å", "relative_energy_kcal_per_mol": 0.00}
{"conformer": "2", "shape": "C1-C2-C5-C6 2°; C7-C8-C9-O10 -180°; C8-C9-O10-H26 0°; hydrogen bond O10-H···N11 1.97 Å", "relative_energy_kcal_per_mol": 0.23}
{"conformer": "3", "shape": "C1-C2-C5-C6 -179°; C7-C8-C9-O10 23°; C8-C9-O10-H26 69°", "relative_energy_kcal_per_mol": 2.32}
{"conformer": "4", "shape": "C1-C2-C5-C6 -2°; C7-C8-C9-O10 -1°; C8-C9-O10-H26 -180°", "relative_energy_kcal_per_mol": 2.42}